Electron affinities of radicals, computed (isolated molecules, 298.15 K, from a machine-learned potential, ±0.6 kcal/mol):

radical	anion	electron affinity (kcal/mol)
C#Cc1c[nH]c2cc([NH])ccc12	C#Cc1c[nH]c2cc([NH-])ccc12	37.3
C#Cc1c[nH]c2cc(NC([CH2])=O)ccc12	C#Cc1c[nH]c2cc(NC([CH2-])=O)ccc12	45.3
C#Cc1c[nH]c2cc(C([CH2])=O)ccc12	C#Cc1c[nH]c2cc(C([CH2-])=O)ccc12	48.6
C#Cc1c[nH]c2cc(C[O])ccc12	C#Cc1c[nH]c2cc(C[O-])ccc12	51.5
C#CC1=C[N]c2cc(N)ccc21	C#Cc1c[n-]c2cc(N)ccc12	55.4
C#CC1=C[N]c2cc(C(C)(C)C)ccc21	C#Cc1c[n-]c2cc(C(C)(C)C)ccc12	60.7
[C]#Cc1c[nH]c2cc(N)ccc12	[C-]#Cc1c[nH]c2cc(N)ccc12	60.9
C#Cc1c[nH]c2cc([N]C(C)=O)ccc12	C#Cc1c[nH]c2cc([N-]C(C)=O)ccc12	61.1
[C]#Cc1c[nH]c2cc(C(C)(C)C)ccc12	[C-]#Cc1c[nH]c2cc(C(C)(C)C)ccc12	62.7
C#Cc1ccc2c(c1)[N]C=C2c1ccccc1	C#Cc1ccc2c(-c3ccccc3)c[n-]c2c1	63.5
C#CC1=C[N]c2cc(CO)ccc21	C#Cc1c[n-]c2cc(CO)ccc12	65.2
[C]#Cc1c[nH]c2cc(NC(C)=O)ccc12	[C-]#Cc1c[nH]c2cc(NC(C)=O)ccc12	65.3
[C]#Cc1c[nH]c2cc(CO)ccc12	[C-]#Cc1c[nH]c2cc(CO)ccc12	65.7
C#CC1=C[N]c2cc(NC(C)=O)ccc21	C#Cc1c[n-]c2cc(NC(C)=O)ccc12	65.9
C#CC1=C[N]c2cc(C#C)ccc21	C#Cc1ccc2c(C#C)c[n-]c2c1	66.4
[C]#Cc1c[nH]c2cc(C#C)ccc12	[C-]#Cc1c[nH]c2cc(C#C)ccc12	67.2
[C]#Cc1c[nH]c2cc(C(C)=O)ccc12	[C-]#Cc1c[nH]c2cc(C(C)=O)ccc12	69.1
[C]#Cc1ccc2c(-c3ccccc3)c[nH]c2c1	[C-]#Cc1ccc2c(-c3ccccc3)c[nH]c2c1	70.2
C#CC1=C[N]c2cc(C(C)=O)ccc21	C#Cc1c[n-]c2cc(C(C)=O)ccc12	70.5
[C]#Cc1ccc2c(C#C)c[nH]c2c1	[C-]#Cc1ccc2c(C#C)c[nH]c2c1	71.7
[C]#Cc1ccc2c(C(=O)O)c[nH]c2c1	[C-]#Cc1ccc2c(C(=O)O)c[nH]c2c1	73.4
C#Cc1ccc2c(c1)[N]C=C2C(=O)O	C#Cc1ccc2c(C(=O)O)c[n-]c2c1	76.6
C#Cc1ccc2c(C([O])=O)c[nH]c2c1	C#Cc1ccc2c(C(=O)[O-])c[nH]c2c1	83.3